## Geometry (computed, isolated molecules, Å, at the energy minimum)

### O=C(O)C/C=C\C=C\Cl, C6H7ClO2

Rotational constants (GHz): 3.989, 0.404, 0.374

16
C6H7ClO2
C 0.7958 -0.5852 0.9980
O -1.1701 2.4121 -2.1912
C -0.0246 0.7563 -0.9716
H -0.8468 -1.6887 0.0376
H -0.9873 0.2521 -0.9032
C -0.2884 2.2233 -1.1881
O 0.2108 3.1324 -0.5817
H -1.2773 3.3672 -2.2817
H 1.5792 1.2686 0.4337
H 0.4408 0.3888 -1.8912
H 1.4950 -0.6549 1.8227
Cl -1.1659 -4.0848 1.5101
H 0.6039 -2.8410 2.4856
C 0.8499 0.5012 0.2142
C -0.1227 -1.6982 0.8410
C -0.0923 -2.7491 1.6656

### O=C(O)C/C=C/C=C\Oc1ccccc1, C12H12O3

Rotational constants (GHz): 1.690, 0.170, 0.166

27
C12H12O3
C 0.4617 4.3594 2.5071
H -2.4861 -1.2419 -0.3517
C 1.1904 3.3081 3.0584
H -1.0597 4.9033 1.0967
H 1.9401 3.5045 3.8115
H -2.2307 0.5809 1.2297
C 0.5547 -3.6433 -3.5407
O -0.4504 -3.5328 -4.1901
H 0.6300 -1.2857 -0.3720
C 0.6840 -3.4083 -2.0584
C 0.9573 2.0025 2.6522
C -0.4971 4.0935 1.5390
C -0.3572 -1.6392 -0.6466
H 0.6449 5.3746 2.8267
H 1.5069 1.1722 3.0711
C -1.3783 0.0618 0.8118
H 1.6209 -2.8887 -1.8630
C -0.7360 2.7884 1.1144
C -0.0082 1.7500 1.6830
H -1.4675 -3.0298 -1.7666
C -1.4874 -0.9384 -0.0690
H 1.5560 -4.2004 -5.0130
O 1.7284 -4.0391 -4.0771
H -1.4592 2.5874 0.3375
H 0.7838 -4.4015 -1.6089
O -0.1580 0.4401 1.3006
C -0.4833 -2.6775 -1.4824

### O=C(O)C/C=C/C=C\c1ccc([N+](=O)[O-])cc1, C12H11NO4

Rotational constants (GHz): 0.920, 0.157, 0.138

28
C12H11NO4
C -1.3038 -0.5169 0.7939
C 3.4286 1.2535 -0.3960
C -1.8847 -0.0431 -0.3884
H -0.5959 0.1020 1.3256
H -0.2401 2.7981 -1.4975
O -2.4337 -4.1828 2.2250
C -2.8590 -0.8281 -1.0174
H 5.8165 2.0805 1.5364
C -3.2170 -2.0685 -0.5139
O 4.0015 3.2544 0.8319
C -1.5394 1.2628 -0.9663
H 3.3143 0.2664 0.0504
H -3.3305 -0.4631 -1.9197
C 2.1107 1.8654 -0.7353
H -1.2205 -2.1269 2.2299
C 0.9473 1.2046 -0.6667
H -3.9563 -2.6872 -0.9970
H 4.0367 1.1154 -1.2952
O 5.3329 1.4583 0.9784
H 0.9432 0.1707 -0.3425
C 4.2454 2.1172 0.5303
C -2.6003 -2.5132 0.6456
H 2.1229 2.9020 -1.0503
C -1.6547 -1.7536 1.3160
O -3.8068 -4.4744 0.5752
H -2.3684 1.8166 -1.3903
N -2.9755 -3.8224 1.1901
C -0.3133 1.8125 -1.0527

### O=C(O)C/C=C/C=C/c1cccs1, C10H10O2S

Rotational constants (GHz): 2.811, 0.190, 0.183

23
C10H10O2S
H 0.7072 -1.5168 1.2835
C 0.2079 -2.6885 -0.4422
C -0.2545 -0.2664 -0.0996
C -0.5890 3.3609 1.1306
H -1.1068 2.2185 -0.6825
C 0.5543 -4.9249 -1.0085
C -0.1870 0.9362 0.7018
H -1.5883 3.7004 1.4197
C 0.7385 -3.8941 -0.0507
S -0.5257 -2.8291 -1.9985
C -0.6577 2.1242 0.2989
C 0.2368 -1.4512 0.3079
H 0.9025 -5.9383 -0.8849
H 0.6720 6.2496 0.7009
H 1.2443 -4.0245 0.8944
H -0.7226 -0.1822 -1.0753
H -0.0445 3.1915 2.0589
C 0.0482 4.5165 0.4026
O 0.3013 4.5613 -0.7710
C -0.1165 -4.4888 -2.1148
H -0.3911 -5.0507 -2.9910
O 0.2911 5.5461 1.2412
H 0.2795 0.8503 1.6787

### O=C(O)C/C=C/C=C\c1cccs1, C10H10O2S

Rotational constants (GHz): 1.801, 0.236, 0.217

23
C10H10O2S
C -0.3478 0.2682 0.8379
C 2.1100 0.6245 1.1057
C -2.8142 0.0030 0.5742
H -5.3501 1.0321 -1.0479
S 4.0309 -1.1578 0.2558
H 1.1677 0.0122 -1.5733
C 2.0498 -0.4901 -1.2075
C -3.7894 0.9820 -0.0268
C 3.9252 -1.8463 -1.3053
H 0.6432 1.6073 2.2106
H 2.8825 1.1087 1.6903
H 2.5761 -1.7013 -2.9825
C 2.8208 -1.4010 -1.9757
H -1.7545 1.5146 1.7778
H 4.6786 -2.5347 -1.6475
C 2.5740 -0.2574 0.0416
H -0.1967 -0.5697 0.1673
O -3.7543 2.1773 0.0903
C -1.5951 0.6666 1.1225
C 0.8265 0.8867 1.4223
H -2.5624 -0.7467 -0.1751
H -3.3622 -0.5229 1.3623
O -4.7585 0.3447 -0.7169

### O=C(O)C/C=C\C=C\c1cccs1, C10H10O2S

Rotational constants (GHz): 1.987, 0.227, 0.205

23
C10H10O2S
H 3.0611 1.1273 -0.1460
H -3.8255 0.4664 3.6885
S -2.0079 0.3639 2.0684
H 0.8745 -1.7887 -1.7512
C 2.0641 -0.0828 -1.6181
C 3.1698 2.1268 -1.9825
H -1.0729 -2.2701 -0.4222
C -1.9646 -1.0798 1.1226
C -3.8146 -1.3912 2.5093
O 3.3259 3.3679 -1.4760
C 0.0589 -0.5150 -0.2145
C -3.3952 -0.1606 2.9265
H -4.6724 -1.8985 2.9216
O 3.6068 1.8052 -3.0546
C 2.4166 1.2439 -1.0232
C -2.9958 -1.9165 1.4765
H 3.8296 3.8657 -2.1319
H 1.5432 1.7960 -0.6781
H 0.1755 0.4202 0.3222
H 2.7183 -0.4347 -2.4038
H -3.1524 -2.8745 1.0033
C 1.0209 -0.8413 -1.2453
C -0.9640 -1.3299 0.1086